Enthalpies of isomers (computed, isolated molecules, 298.15 K)

C6H10N2O2 (±0.8 kJ/mol)

isomer: ΔH relative to the lowest isomer listed (kJ/mol)
- CC(=O)N[C@@H]1NC(=O)[C@H]1C: 0
- CC(=O)N[C@@H]1NC(=O)[C@@H]1C: 2

C7H10F2O (±0.8 kJ/mol)

- C=C[C@@H]1CC[C@@H](C(F)F)O1: 0
- C=C[C@@H]1CC[C@H](C(F)F)O1: 2

C9H15NO2 (±0.9 kJ/mol)

- C=CO[C@@H](/C=C/C(N)=O)C(C)C: 0
- C=CO[C@@H](/C=C\C(N)=O)C(C)C: 3

C7H10N2S (±0.8 kJ/mol)

- C=C[C@@H](CC#N)N/C=C\S: 0
- C=C[C@@H](CC#N)N/C=C/S: 6

C12H17FO2Si (±3 kJ/mol)

- CCc1cc([Si](C)(C)CC(=O)O)ccc1F: 0
- C[Si](C)(C)CC(=O)[C@@H](O)c1ccc(F)cc1: 67

C14H17N3O4S2 (±1.4 kJ/mol)

- C#C[C@@H]1C[C@@H]1NS(=O)(=O)[C@H]1CC[C@@H](O)[C@@]2(OC)c3nnsc3[C@@H]12: 0
- C#C[C@@H]1C[C@@H]1NS(=O)(=O)[C@@H]1CC[C@H](O)[C@@]2(OC)c3nnsc3[C@@H]12: 5
- C#C[C@@H]1C[C@@H]1NS(=O)(=O)[C@H]1CC[C@H](O)[C@@]2(OC)c3nnsc3[C@H]12: 62
- C#C[C@@H]1C[C@@H]1NS(=O)(=O)[C@@H]1CC[C@@H](O)[C@]2(OC)c3nnsc3[C@@H]12: 62

C12H18N6O5S (±1.4 kJ/mol)

- COc1nnc(C(=O)CNS(=O)(=O)[C@@H]2CO[C@@H]3NC[C@@H]3C2)nc1N: 0
- COc1nnc(C(=O)CNS(=O)(=O)[C@@H]2CO[C@H]3NC[C@H]3C2)nc1N: 6
- COc1nnc(C(=O)CNS(=O)(=O)[C@@H]2CO[C@H]3NC[C@@H]3C2)nc1N: 48
- COc1nnc(C(=O)CNS(=O)(=O)[C@@H]2CO[C@@H]3NC[C@H]3C2)nc1N: 61

C7H13NO4S (±1 kJ/mol)

- CC(=O)N[C@@H]1CCO[C@@H]1S(C)(=O)=O: 0
- CC(=O)N[C@@H]1CCO[C@H]1S(C)(=O)=O: 3